Calculated electron affinities of radicals (gas phase, 298.15 K, machine-learned potential, ±2 kJ/mol)

radical                   anion                      electron affinity (kJ/mol)
[O]P(=O)(O)OC=CS          O=P([O-])(O)OC=CS          395
O=P(O)(O)OC=C[S]          O=P(O)(O)OC=C[S-]          304
[CH2]S(=O)C(=O)CCC(=O)Br  [CH2-]S(=O)C(=O)CCC(=O)Br  238
CS(=O)C(=O)[CH]CC(=O)Br   CS(=O)C(=O)[CH-]CC(=O)Br   308
CS(=O)C(=O)C[CH]C(=O)Br   CS(=O)C(=O)C[CH-]C(=O)Br   298